**Calculated enthalpies of isomers (isolated molecules, 298.15 K)**

C12H21F3N2O (±0.3 kcal/mol)

| isomer | relative enthalpy (kcal/mol) |
| --- | --- |
| CC(C)(C)[C@]12CCN[C@H]1CN[C@H](OC(F)(F)F)C2 | 0.0 |
| CC(C)(C)[C@]12CCN[C@H]1CN[C@@H](OC(F)(F)F)C2 | 1.1 |
| CC(C)(C)[C@]12CCN[C@@H]1CN[C@@H](OC(F)(F)F)C2 | 12.7 |
| CC(C)(C)[C@]12CCN[C@@H]1CN[C@H](OC(F)(F)F)C2 | 17.3 |

C13H19ClS2Si (±0.3 kcal/mol)

| isomer | relative enthalpy (kcal/mol) |
| --- | --- |
| CS[C@]1(Sc2ccccc2Cl)C[C@@H]1[Si](C)(C)C | 0.0 |
| CS[C@]1(Sc2ccccc2Cl)C[C@H]1[Si](C)(C)C | 0.8 |

C6H8FNS (±0.19 kcal/mol)

| isomer | relative enthalpy (kcal/mol) |
| --- | --- |
| N#C[C@H]1C[C@H](F)CCS1 | 0.0 |
| N#C[C@H]1C[C@@H](F)CCS1 | 1.6 |

C6H7N3O (±0.5 kcal/mol)

| isomer | relative enthalpy (kcal/mol) |
| --- | --- |
| NC(=O)Nc1ccncc1 | 0.0 |
| CC(=O)Nc1ncccn1 | 4.9 |
| C=Cc1c[nH]c(C(N)=O)n1 | 7.4 |
| CC(=O)Nc1cnccn1 | 10.7 |
| Cc1ccc(C(N)=O)nn1 | 21.1 |
| CC(=O)c1ccc(N)nn1 | 32.1 |
| N#Cc1oc(N)cc1CN | 37.5 |
| Nc1ccnc([C@H]2CO2)n1 | 38.0 |
| N#C[C@H]1CN(C#N)CCO1 | 53.6 |
| C#CCNC(=O)NCC#N | 56.0 |
| CN(C)c1cc(C#N)on1 | 69.0 |
| OCCC#Cc1nnc[nH]1 | 70.5 |

C9H12O3 (±0.2 kcal/mol)

| isomer | relative enthalpy (kcal/mol) |
| --- | --- |
| C=CO[C@H](/C=C/C(C)=O)C(C)=O | 0.0 |
| C=CO[C@H](/C=C\C(C)=O)C(C)=O | 2.6 |

C13H14O3 (±0.3 kcal/mol)

| isomer | relative enthalpy (kcal/mol) |
| --- | --- |
| C=C[C@H](O/C=C\Oc1ccccc1)[C@H]1CO1 | 0.0 |
| C=C[C@H](O/C=C\Oc1ccccc1)[C@@H]1CO1 | 0.1 |
| C=C[C@H](O/C=C/Oc1ccccc1)[C@@H]1CO1 | 0.8 |
| C=C[C@H](O/C=C/Oc1ccccc1)[C@H]1CO1 | 0.9 |